Computed bond strengths (isolated molecules, 298.15 K, from a machine-learned potential, ±2 kJ/mol):

C=CC(C=C)SC=Cc1ccccc1:

| bond | radicals formed | bond dissociation enthalpy (kJ/mol) |
| --- | --- | --- |
| C-C | [CH]=CSC(C=C)C=C + [c]1ccccc1 | 488 |
| C-H | C=CC(C=C)SC=Cc1cc[c]cc1 + [H] | 472 |
| C-H | C=CC(C=C)SC=Cc1c[c]ccc1 + [H] | 470 |
| C-H | [CH]=CC(C=C)SC=Cc1ccccc1 + [H] | 467 |
| C-H | C=CC(C=C)SC=Cc1[c]cccc1 + [H] | 462 |
| C-H | C=[C]C(C=C)SC=Cc1ccccc1 + [H] | 450 |
| C-H | C=CC(C=C)SC=[C]c1ccccc1 + [H] | 435 |
| C-H | C=CC(C=C)S[C]=Cc1ccccc1 + [H] | 430 |
| C-S | C=CC([S])C=C + [CH]=Cc1ccccc1 | 362 |
| C-C | [CH]=C + C=C[CH]SC=Cc1ccccc1 | 343 |
| C-H | C=C[C](C=C)SC=Cc1ccccc1 + [H] | 320 |
| C-S | C=C[CH]C=C + [S]C=Cc1ccccc1 | 166 |

CN=C(CCCO)OC:

| bond | radicals formed | bond dissociation enthalpy (kJ/mol) |
| --- | --- | --- |
| O-H | CN=C(CCC[O])OC + [H] | 443 |
| C-H | CN=C(C[CH]CO)OC + [H] | 418 |
| C-H | [CH2]OC(CCCO)=NC + [H] | 415 |
| C-O | [CH2]CCC(=NC)OC + [OH] | 401 |
| C-O | CN=[C]CCCO + C[O] | 400 |
| C-C | CN=[C]OC + [CH2]CCO | 398 |
| C-H | CN=C(CC[CH]O)OC + [H] | 395 |
| C-H | CN=C([CH]CCO)OC + [H] | 386 |
| C-H | [CH2]N=C(CCCO)OC + [H] | 373 |
| C-C | [CH2]CC(=NC)OC + [CH2]O | 371 |
| C-C | [CH2]C(=NC)OC + [CH2]CO | 352 |
| C-N | [CH3] + COC(=[N])CCCO | 332 |
| C-O | CN=C([O])CCCO + [CH3] | 298 |